Tautomeric equilibria (calculated, isolated molecules, 298.15 K, ±2 kJ/mol):

tautomer A: tautomer B, ΔH (A to B) (kJ/mol), ΔG (A to B) (kJ/mol), B at equilibrium (%)
CN(C)CC(=O)CCc1ccccc1: CN(C)C=C(O)CCc1ccccc1, 24.0, 23.5, <1
CN(C)CC(=O)CCc1ccccc1: CN(C)CC(O)=CCc1ccccc1, 32.5, 32.6, <1
CC(=O)Nc1cccc(C(=O)OCO)c1: CC(O)=Nc1cccc(C(=O)OCO)c1, 41.6, 43.9, <1
CC(=O)Nc1cccc(C(=O)OCO)c1: C=C(O)Nc1cccc(C(=O)OCO)c1, 102.5, 104.6, <1
CC=NOC(C)=O: C=C(O)ON=CC, 93.2, 94.1, <1
C=CC(NC=CC1CCC1)[Si](C)(C)C: C=CC(N=CCC1CCC1)[Si](C)(C)C, -23.3, -22.9, >99
CN(CCl)C(=O)CF: CN(CCl)C(O)=CF, 86.3, 88.9, <1
O=C(O)COc1cccc(S)c1: OC(O)=COc1cccc(S)c1, 94.6, 91.4, <1
O=C(O)COc1cccc(S)c1: O=C(O)COC1=CC=CC(=S)C1, 87.9, 87.7, <1
O=C(O)COc1cccc(S)c1: OC(O)=COC1=CC=CC(=S)C1, 186.0, 183.3, <1
ON=Cc1nc[nH]n1: ON=C=C1NC=NN1, 193.5, 187.8, <1
ON=Cc1nc[nH]n1: ON=Cc1nnc[nH]1, 6.8, 5.6, 10
ON=Cc1nc[nH]n1: O=NC=C1NC=NN1, 80.5, 80.7, <1
ON=Cc1nc[nH]n1: O=NCc1nc[nH]n1, 64.1, 59.8, <1
NC(=O)CNC(=O)C(CC(=O)O)C1CC1: N=C(O)CNC(=O)C(C=C(O)O)C1CC1, 152.3, 155.7, <1
NC(=O)CNC(=O)C(CC(=O)O)C1CC1: NC(O)=CNC(O)=C(CC(=O)O)C1CC1, 198.0, 199.7, <1
NC(=O)CNC(=O)C(CC(=O)O)C1CC1: N=C(O)CNC(O)=C(CC(=O)O)C1CC1, 150.0, 153.4, <1
NC(=O)CNC(=O)C(CC(=O)O)C1CC1: NC(O)=CNC(=O)C(CC(=O)O)C1CC1, 88.6, 91.0, <1